# Proton affinities, computed (isolated molecules, 298.15 K, ±0.5 kcal/mol)

## OB(O)N(O)c1nnn[nH]1

| ion formed | atom | proton affinity (kcal/mol) |
| --- | --- | --- |
| OB(O)N(O)c1[nH]nn[nH+]1 | N | 213.1 |
| OB(O)N(O)c1n[nH+]n[nH]1 | N | 209.4 |
| OB(O)N(O)c1nn[nH+][nH]1 | N | 196.9 |
| OB(O)[NH+](O)c1nnn[nH]1 | N | 177.2 |
| OB([OH2+])N(O)c1nnn[nH]1 | O | 172.2 |
| OB(O)N([OH2+])c1nnn[nH]1 | O | 163.3 |

## COC1COC(S(C)(=O)=O)C1

| ion formed | atom | proton affinity (kcal/mol) |
| --- | --- | --- |
| COC1COC(S(C)(=O)=[OH+])C1 | O | 211.3 |
| C[OH+]C1COC(S(C)(=O)=O)C1 | O | 211.2 |
| COC1C[OH+]C(S(C)(=O)=O)C1 | O | 196.1 |

## O=C(Nc1c2ccccc2cc2cnccc12)c1cccnc1

| ion formed | atom | proton affinity (kcal/mol) |
| --- | --- | --- |
| O=C(Nc1c2ccccc2cc2c[nH+]ccc12)c1cccnc1 | N | 233.4 |
| O=C(Nc1c2ccccc2cc2cnccc12)c1ccc[nH+]c1 | N | 225.0 |
| [OH+]=C(Nc1c2ccccc2cc2cnccc12)c1cccnc1 | O | 216.2 |